## Interaction energies (computed, isolated molecules, molecules kept rigid in the shapes that they have in contact, zero with the same shapes far apart, ±0.4 kJ/mol)

### CC(N)=O (acetamide) and CC(C)C (isobutane), C···C

distance (Å)	energy (kJ/mol)
3.29	-5
3.49	-10
3.69	-11
3.89	-10
4.09	-9
4.39	-7
4.69	-5
5.19	-3
5.69	-2
6.69	-1
7.69	0
9.69	0

### CSC[C@@H](N)O and Nc1ccccc1 (aniline), O···N

distance (Å)	energy (kJ/mol)
2.61	-18
2.81	-30
3.01	-33
3.21	-32
3.41	-28
3.71	-22
4.01	-16
4.51	-10
5.01	-6
6.01	-2
7.01	-1
9.01	0

### c1ccsc1 (thiophene) and CC(=O)O (acetic acid), C···H

distance (Å)	energy (kJ/mol)
1.95	-10
2.15	-18
2.35	-20
2.55	-19
2.75	-17
3.05	-13
3.35	-10
3.85	-6
4.35	-4
5.35	-1
6.35	-1
8.35	0

### CC=C=CO and c1cc[nH]c1 (pyrrole), H···C

distance (Å)	energy (kJ/mol)
1.99	-15
2.19	-23
2.39	-25
2.59	-24
2.79	-21
3.09	-17
3.39	-14
3.89	-9
4.39	-6
5.39	-3
6.39	-1
8.39	0

### C#CCCSC and c1ccsc1 (thiophene), C···S

distance (Å)	energy (kJ/mol)
3.40	-12
3.60	-20
3.80	-21
4.00	-20
4.20	-18
4.50	-14
4.80	-11
5.30	-7
5.80	-4
6.80	-2
7.80	-1
9.80	0

### COC=O (methyl formate) and CC(N)=O (acetamide), O···H

distance (Å)	energy (kJ/mol)
1.57	-13
1.77	-33
1.97	-37
2.17	-35
2.37	-30
2.67	-23
2.97	-17
3.47	-10
3.97	-7
4.97	-3
5.97	-2
7.97	-1